## Calculated isomers (gas phase, 298.15 K)

### C12H21NO4S (±0.3 kcal/mol)

isomer: relative enthalpy (kcal/mol)
CC(=O)S/C=C/N1C[C@@H](O)O[C@@H]1OCC(C)(C)C: 0.0
CC(=O)S/C=C/N1C[C@@H](O)O[C@H]1OCC(C)(C)C: 0.1
CC(=O)S/C=C\N1C[C@@H](O)O[C@H]1OCC(C)(C)C: 0.7
CC(=O)S/C=C\N1C[C@@H](O)O[C@@H]1OCC(C)(C)C: 2.6

### C9H17N (±0.2 kcal/mol)

C[C@@H]1CCC[C@H](C2CC2)N1: 0.0
C[C@@H]1CCC[C@@H](C2CC2)N1: 4.1

### C16H13NO (±0.8 kcal/mol)

CC(=O)c1cccc2cc(-c3ccccc3)[nH]c12: 0.0
OCc1ccc2ccc(-c3ccccc3)cc2n1: 8.5
O[C@@H](c1ccc2ccccc2c1)c1ccccn1: 11.3
CC(=O)Cc1cccc(-c2ccc(C#N)cc2)c1: 15.9
CC(=O)Cc1ccc(-c2ccc(C#N)cc2)cc1: 16.1
c1ccc(COc2cc3ccccc3cn2)cc1: 17.5
CC(=O)[C@@H](c1ccccc1)c1ccc(C#N)cc1: 20.6
c1ccc(COc2ccc3cccnc3c2)cc1: 21.2
N#CCC(=O)c1cccc(Cc2ccccc2)c1: 21.3
c1ccc(COc2cccc3ncccc23)cc1: 21.8
c1ccc(OCc2cnc3ccccc3c2)cc1: 22.4
C=C/C=C(/C(=O)c1ccncc1)c1ccccc1: 44.3